## Enthalpies of isomers, calculated (gas phase, 298.15 K)

### C14H21N5O3 (±1.3 kJ/mol)

isomer: relative enthalpy (kJ/mol)
COc1cc(/C(=C\O/N=C\[C@@H]2CCCCN2)NC(C)=O)[nH]n1: 0.0
COc1cc(/C(=C/O/N=C/[C@@H]2CCCCN2)NC(C)=O)[nH]n1: 9.8
COc1cc(/C(=C\O/N=C/[C@@H]2CCCCN2)NC(C)=O)[nH]n1: 10.6
COc1cc(/C(=C/O/N=C\[C@@H]2CCCCN2)NC(C)=O)[nH]n1: 19.2

### C8H14N2S2 (±0.9 kJ/mol)

C1CS[C@@H]2C[C@@]23NCN[C@H]3SC1: 0.0
C1CS[C@H]2C[C@]23NCN[C@H]3SC1: 15.9
C1CS[C@H]2C[C@@]23NCN[C@H]3SC1: 23.1
C1CS[C@@H]2C[C@]23NCN[C@H]3SC1: 105.2

### C9H12N2O5S2 (±3 kJ/mol)

N[C@@](CO)(Sc1cccc(S(N)(=O)=O)c1)C(=O)O: 0.0
CS(=O)(=O)CNS(=O)(=O)c1cccc(C(N)=O)c1: 17.4
CC(=O)Nc1cc(S(C)(=O)=O)cc(S(C)(=O)=O)n1: 46.0
COCOC(=O)[C@@]1(S(C)(=O)=O)Cc2nnsc2C1: 177.9

### C15H27N5 (±1.3 kJ/mol)

CC(C)(C)[C@@H](CC[C@H]1CC[C@@H]2CN[C@@H]2C1)c1nn[nH]n1: 0.0
CC(C)(C)[C@@H](CC[C@@H]1CC[C@H]2CN[C@@H]2C1)c1nn[nH]n1: 30.3
CC(C)(C)[C@@H](CC[C@H]1CC[C@@H]2CN[C@H]2C1)c1nn[nH]n1: 30.9
CC(C)(C)[C@@H](CC[C@@H]1CC[C@@H]2CN[C@H]2C1)c1nn[nH]n1: 39.5

### C7H12O2S (±1.9 kJ/mol)

CCC(=O)CCC(=O)SC: 0.0
CC(C)CC(=S)CC(=O)O: 9.2
C=C(C)[C@@H](CS)OC(C)=O: 40.2
CC(C)[C@@H]1C=C1S(C)(=O)=O: 302.4

### C9H11NO (±0.9 kJ/mol)

C[C@@H]1C[N@@]1Oc1ccccc1: 0.0
C[C@@H]1C[N@]1Oc1ccccc1: 3.3